**Reaction thermochemistry (calculated, gas phase, 298.15 K, from a machine-learned potential, ±0.7 kcal/mol)**

reaction: type; heat of reaction (kcal/mol)
COc1cc([SiH3])on1 + ClCl (chlorine) = [SiH3]c1cc(OCCl)no1 + Cl (hydrogen chloride): chlorination of a saturated carbon; -28.1
COc1cc([SiH3])on1 + O[N+](=O)[O-] (nitric acid) = COc1noc([SiH3])c1[N+](=O)[O-] + O (water): nitration of the aromatic ring with nitric acid; -24.2
COc1cc([SiH3])on1 + ClCl (chlorine) = COc1noc([SiH3])c1Cl + Cl (hydrogen chloride): chlorination of the aromatic ring; -24.3
COc1cc([Si](C)(C)C)on1 + ClCl (chlorine) = COc1noc([Si](C)(C)C)c1Cl + Cl (hydrogen chloride): chlorination of the aromatic ring; -25.2
COc1cc([Si](C)(C)C)on1 + O[N+](=O)[O-] (nitric acid) = COc1noc([Si](C)(C)C)c1[N+](=O)[O-] + O (water): nitration of the aromatic ring with nitric acid; -25.1
COc1cc([Si](C)(C)C)on1 + ClCl (chlorine) = COc1cc([Si](C)(C)CCl)on1 + Cl (hydrogen chloride): chlorination of a saturated carbon; -25.1
COc1cc([Si](C)(C)C)on1 + ClCl (chlorine) = C[Si](C)(C)c1cc(OCCl)no1 + Cl (hydrogen chloride): chlorination of a saturated carbon; -28.4
COc1ccc(-c2ccno2)cc1 + O[N+](=O)[O-] (nitric acid) = COc1ccc(-c2ccno2)c([N+](=O)[O-])c1 + O (water): nitration of the aromatic ring with nitric acid; -23.9
COc1ccc(-c2ccno2)cc1 + O[N+](=O)[O-] (nitric acid) = COc1ccc(-c2ccno2)cc1[N+](=O)[O-] + O (water): nitration of the aromatic ring with nitric acid; -23.9
COc1ccc(-c2ccno2)cc1 + ClCl (chlorine) = ClCOc1ccc(-c2ccno2)cc1 + Cl (hydrogen chloride): chlorination of a saturated carbon; -29.7
COc1ccc(-c2ccno2)cc1 + ClCl (chlorine) = COc1ccc(-c2ccno2)cc1Cl + Cl (hydrogen chloride): chlorination of the aromatic ring; -27.2
COc1ccno1 + ClCl (chlorine) = ClCOc1ccno1 + Cl (hydrogen chloride): chlorination of a saturated carbon; -28.2
COc1ccno1 + ClCl (chlorine) = COc1cc(Cl)no1 + Cl (hydrogen chloride): chlorination of the aromatic ring; -26.8
COc1ccno1 + O[N+](=O)[O-] (nitric acid) = COc1oncc1[N+](=O)[O-] + O (water): nitration of the aromatic ring with nitric acid; -24.5
COc1ccno1 + ClCl (chlorine) = COc1oncc1Cl + Cl (hydrogen chloride): chlorination of the aromatic ring; -23.4